**Conformers, calculated (gas phase, atoms numbered as in the SMILES, hydrogens last, from a machine-learned potential, ±0.4 kJ/mol)**

**O=CCNS(=O)(=O)c1cccc(C=O)c1**

conformer: shape, ΔE (kJ/mol)
1: O1-C2-C3-N4 -5°; C2-C3-N4-S5 -103°; C3-N4-S5-O6 174°; N4-S5-C8-C9 -99°; C11-C12-C13-O14 0°, 0.00
2: O1-C2-C3-N4 5°; C2-C3-N4-S5 -150°; C3-N4-S5-O6 25°; N4-S5-C8-C9 -73°; C11-C12-C13-O14 2°, 3.35
3: O1-C2-C3-N4 4°; C2-C3-N4-S5 -148°; C3-N4-S5-O6 23°; N4-S5-C8-C9 -85°; C11-C12-C13-O14 176°, 4.19
4: O1-C2-C3-N4 4°; C2-C3-N4-S5 -150°; C3-N4-S5-O6 154°; N4-S5-C8-C9 -91°; C11-C12-C13-O14 176°, 4.23
5: O1-C2-C3-N4 -4°; C2-C3-N4-S5 149°; C3-N4-S5-O6 -156°; N4-S5-C8-C9 -114°; C11-C12-C13-O14 178°, 6.02

**C#C[C@]12CC[C@H](C=O)N[C@]1(NN)[C@H](Cl)C[C@H](NO)C[C@H]2O**

1: C5-C6-C7-O8 -111°; N9-C10-N11-N12 -54°; C10-N11-N12-H31 66°; C15-C16-N17-O18 57°; C16-N17-O18-H38 122°; C2 on C3 axial; C20 on C3 equatorial; C7 on C6 equatorial; N11 on C10 axial; C13 on C10 equatorial, 0.00
2: C5-C6-C7-O8 105°; N9-C10-N11-N12 -48°; C10-N11-N12-H31 -154°; C15-C16-N17-O18 167°; C16-N17-O18-H38 125°; C2 on C3 axial; C20 on C3 equatorial; C7 on C6 equatorial; N11 on C10 axial; C13 on C10 equatorial, 4.59
3: C5-C6-C7-O8 -133°; N9-C10-N11-N12 -45°; C10-N11-N12-H31 24°; C15-C16-N17-O18 -52°; C16-N17-O18-H38 -124°; C2 on C3 axial; C20 on C3 equatorial; C7 on C6 equatorial; N11 on C10 axial; C13 on C10 equatorial, 6.05
4: C5-C6-C7-O8 -110°; N9-C10-N11-N12 -59°; C10-N11-N12-H31 146°; C15-C16-N17-O18 57°; C16-N17-O18-H38 121°; C2 on C3 axial; C20 on C3 equatorial; C7 on C6 equatorial; N11 on C10 axial; C13 on C10 equatorial; hydrogen bond N11-H···O21 2.13 Å; hydrogen bond N12-H···N9 2.17 Å, 11.52
5: C5-C6-C7-O8 -139°; N9-C10-N11-N12 -65°; C10-N11-N12-H31 82°; C15-C16-N17-O18 75°; C16-N17-O18-H38 -126°; C2 on C3 axial; C20 on C3 equatorial; C7 on C6 equatorial; N11 on C10 axial; C13 on C10 equatorial; hydrogen bond N11-H···O21 1.99 Å, 14.79

**C#C[C@]12CC[C@H](C=O)N[C@]1(NN)[C@H](Cl)C[C@@H](NO)C[C@H]2O**

1: C5-C6-C7-O8 14°; N9-C10-N11-N12 -44°; C10-N11-N12-H31 -98°; C15-C16-N17-O18 -56°; C16-N17-O18-H38 -120°; C2 on C3 axial; C20 on C3 equatorial; C7 on C6 equatorial; N11 on C10 axial; C13 on C10 equatorial; hydrogen bond N12-H···N9 2.21 Å, 0.00
2: C5-C6-C7-O8 13°; N9-C10-N11-N12 -59°; C10-N11-N12-H31 -49°; C15-C16-N17-O18 51°; C16-N17-O18-H38 132°; C2 on C3 axial; C20 on C3 equatorial; C7 on C6 equatorial; N11 on C10 axial; C13 on C10 equatorial; hydrogen bond N11-H···O21 1.93 Å, 13.23
3: C5-C6-C7-O8 -111°; N9-C10-N11-N12 -45°; C10-N11-N12-H31 20°; C15-C16-N17-O18 61°; C16-N17-O18-H38 55°; C2 on C3 axial; C20 on C3 equatorial; C7 on C6 equatorial; N11 on C10 axial; C13 on C10 equatorial; hydrogen bond N12-H···N9 2.20 Å, 14.39
4: C5-C6-C7-O8 24°; N9-C10-N11-N12 -57°; C10-N11-N12-H31 157°; C15-C16-N17-O18 -63°; C16-N17-O18-H38 121°; C2 on C3 axial; C20 on C3 equatorial; C7 on C6 equatorial; N11 on C10 axial; C13 on C10 equatorial; hydrogen bond N11-H···O21 2.03 Å, 18.21
5: C5-C6-C7-O8 13°; N9-C10-N11-N12 -37°; C10-N11-N12-H31 -97°; C15-C16-N17-O18 -55°; C16-N17-O18-H38 -120°; C2 on C3 axial; C20 on C3 equatorial; C7 on C6 equatorial; N11 on C10 axial; C13 on C10 equatorial; hydrogen bond N12-H···N9 2.19 Å, 19.18

**C#C[C@]12CC[C@H](C=O)N[C@]1(NN)[C@H](Cl)C[C@@H](NO)C[C@@H]2O**

1: C5-C6-C7-O8 -110°; N9-C10-N11-N12 -42°; C10-N11-N12-H31 -96°; C15-C16-N17-O18 70°; C16-N17-O18-H38 -127°; C2 on C3 axial; C20 on C3 equatorial; C7 on C6 equatorial; N11 on C10 axial; C13 on C10 equatorial; hydrogen bond N12-H···N9 2.21 Å, 0.00
2: C5-C6-C7-O8 102°; N9-C10-N11-N12 -45°; C10-N11-N12-H31 -150°; C15-C16-N17-O18 -56°; C16-N17-O18-H38 -119°; C2 on C3 axial; C20 on C3 equatorial; C7 on C6 equatorial; N11 on C10 axial; C13 on C10 equatorial, 2.58
3: C5-C6-C7-O8 -110°; N9-C10-N11-N12 -55°; C10-N11-N12-H31 71°; C15-C16-N17-O18 -167°; C16-N17-O18-H38 -126°; C2 on C3 axial; C20 on C3 equatorial; C7 on C6 equatorial; N11 on C10 axial; C13 on C10 equatorial, 3.53
4: C5-C6-C7-O8 -111°; N9-C10-N11-N12 -62°; C10-N11-N12-H31 -33°; C15-C16-N17-O18 -163°; C16-N17-O18-H38 -127°; C2 on C3 axial; C20 on C3 equatorial; C7 on C6 equatorial; N11 on C10 axial; C13 on C10 equatorial, 17.49
5: C5-C6-C7-O8 -110°; N9-C10-N11-N12 -54°; C10-N11-N12-H31 83°; C15-C16-N17-O18 69°; C16-N17-O18-H38 131°; C2 on C3 axial; C20 on C3 equatorial; C7 on C6 equatorial; N11 on C10 axial; C13 on C10 equatorial; hydrogen bond N11-H···O18 2.07 Å, 21.34